## Calculated bonds broken and formed (isolated molecules, 298.15 K, bond dissociation enthalpies in kcal/mol, ±0.5 kcal/mol)

CC(O)C(C)O + hydrogen fluoride, F -> CC(O)C(O)CF + hydrogen, [H][H]: ΔH 21.0 kcal/mol
  broken: C-H in CC(O)C(C)O 102.3, F-H in hydrogen fluoride, F 136.3
  formed: C-F in CC(O)C(O)CF 113.5, H-H in hydrogen, [H][H] 104.1

CCC(=O)OCC#N + hydrogen fluoride, F -> CCC(=O)OF + acetonitrile, CC#N: ΔH 77.3 kcal/mol
  broken: O-C in CCC(=O)OCC#N 76.7, F-H in hydrogen fluoride, F 136.3
  formed: O-F in CCC(=O)OF 39.4, C-H in acetonitrile, CC#N 96.3

CCC1CC=CCC1 + chloromethane, CCl -> CCC1(C)CC=CCC1 + hydrogen chloride, Cl: ΔH -9.2 kcal/mol
  broken: C-H in CCC1CC=CCC1 97.3, C-Cl in chloromethane, CCl 83.6
  formed: C-C in CCC1(C)CC=CCC1 87.1, H-Cl in hydrogen chloride, Cl 103.0

N#CCCOC(F)(F)F + water, O -> N#CCC(O)OC(F)(F)F + hydrogen, [H][H]: ΔH 13.0 kcal/mol
  broken: C-H in N#CCCOC(F)(F)F 100.2, O-H in water, O 118.6
  formed: C-O in N#CCC(O)OC(F)(F)F 101.7, H-H in hydrogen, [H][H] 104.1